Reaction enthalpies from bond strengths (computed, isolated molecules, 298.15 K, bond dissociation enthalpies in kcal/mol, from a machine-learned potential, ±0.5 kcal/mol):

O=C(S)CC(F)(F)F + Cl → O=C(Cl)CC(F)(F)F + S
Broken: C-S in O=C(S)CC(F)(F)F 73.3, Cl-H in Cl 103.0
Formed: C-Cl in O=C(Cl)CC(F)(F)F 82.9, S-H in S 90.9
ΔH = 176.3 - 173.8 = 2.5 kcal/mol